Bond dissociation enthalpy by substituent, calculated (isolated molecules, 298.15 K, from a machine-learned potential, ±0.03 eV):

substituent: molecule; product; bond dissociation enthalpy (eV)
mercapto: O=C(NC(S)Cc1ccccc1)c1ccccc1; O=C(NC(S)Cc1ccccc1)c1[c]cccc1 + [H]; 4.803
amino: NC(Cc1ccccc1)NC(=O)c1ccccc1; NC(Cc1ccccc1)NC(=O)c1[c]cccc1 + [H]; 4.811
fluoro: O=C(NC(F)Cc1ccccc1)c1ccccc1; O=C(NC(F)Cc1ccccc1)c1[c]cccc1 + [H]; 4.815
H: O=C(NCCc1ccccc1)c1ccccc1; O=C(NCCc1ccccc1)c1[c]cccc1 + [H]; 4.808
bromo: O=C(NC(Br)Cc1ccccc1)c1ccccc1; O=C(NC(Br)Cc1ccccc1)c1[c]cccc1 + [H]; 4.816
hydroxy: O=C(NC(O)Cc1ccccc1)c1ccccc1; O=C(NC(O)Cc1ccccc1)c1[c]cccc1 + [H]; 4.869
methyl: CC(Cc1ccccc1)NC(=O)c1ccccc1; CC(Cc1ccccc1)NC(=O)c1[c]cccc1 + [H]; 4.806
chloro: O=C(NC(Cl)Cc1ccccc1)c1ccccc1; O=C(NC(Cl)Cc1ccccc1)c1[c]cccc1 + [H]; 4.815

cyclopropyl: NC(C(=O)NCBr)C1CC1; [NH2] + O=C([CH]C1CC1)NCBr; 3.528
hydroxymethyl: NC(CO)C(=O)NCBr; [NH2] + O=C([CH]CO)NCBr; 3.698
acetyl: CC(=O)C(N)C(=O)NCBr; CC(=O)[CH]C(=O)NCBr + [NH2]; 3.464
ethynyl: C#CC(N)C(=O)NCBr; C#C[CH]C(=O)NCBr + [NH2]; 3.062
H: NCC(=O)NCBr; [NH2] + [CH2]C(=O)NCBr; 3.658
tert-butyl: CC(C)(C)C(N)C(=O)NCBr; CC(C)(C)[CH]C(=O)NCBr + [NH2]; 3.663
aminomethyl: NCC(N)C(=O)NCBr; NC[CH]C(=O)NCBr + [NH2]; 3.627
vinyl: C=CC(N)C(=O)NCBr; C=C[CH]C(=O)NCBr + [NH2]; 3.038

4-aminophenyl: Cc1ccc(CC(O)(O)c2ccc(N)cc2)cc1; Cc1ccc(C[C](O)c2ccc(N)cc2)cc1 + [OH]; 3.910
cyclopropyl: Cc1ccc(CC(O)(O)C2CC2)cc1; Cc1ccc(C[C](O)C2CC2)cc1 + [OH]; 4.319
H: Cc1ccc(CC(O)O)cc1; Cc1ccc(C[CH]O)cc1 + [OH]; 4.344
2-oxopropyl: CC(=O)CC(O)(O)Cc1ccc(C)cc1; CC(=O)C[C](O)Cc1ccc(C)cc1 + [OH]; 4.328
methyl: Cc1ccc(CC(C)(O)O)cc1; C[C](O)Cc1ccc(C)cc1 + [OH]; 4.352
methylthio: CSC(O)(O)Cc1ccc(C)cc1; CS[C](O)Cc1ccc(C)cc1 + [OH]; 4.155